## Calculated proton affinities (gas phase, 298.15 K, from a machine-learned potential, ±0.02 eV)

### CC(=O)OC=CCS

ion formed	atom	proton affinity (eV)
CC(=[OH+])OC=CCS	O	8.434
CC(=O)OC=CC[SH2+]	S	8.348

### CC(C)C=CCS

ion formed	atom	proton affinity (eV)
CC(C)C=CC[SH2+]	S	8.356